**Conformers (calculated, isolated molecules, atoms numbered as in the SMILES, hydrogens last, machine-learned potential, ±0.004 eV)**

CS(=O)(=O)[C@H]1CCC(=O)[C@H](Cc2ccccc2)C1

| conformer | shape | energy above the lowest (eV) |
| --- | --- | --- |
| 1 | C1-S2-C5-C6 175°; C8-C10-C11-C12 177°; C10-C11-C12-C13 -68° | 0.000 |
| 2 | C1-S2-C5-C6 176°; C8-C10-C11-C12 -176°; C10-C11-C12-C13 -66° | 0.047 |
| 3 | C1-S2-C5-C6 70°; C8-C10-C11-C12 178°; C10-C11-C12-C13 -64° | 0.054 |
| 4 | C1-S2-C5-C6 68°; C8-C10-C11-C12 -81°; C10-C11-C12-C13 -97° | 0.059 |
| 5 | C1-S2-C5-C6 165°; C8-C10-C11-C12 -83°; C10-C11-C12-C13 77° | 0.061 |

CS(=O)(=O)[C@H]1CCC(=O)[C@@H](Cc2ccccc2)C1

| conformer | shape | energy above the lowest (eV) |
| --- | --- | --- |
| 1 | C1-S2-C5-C6 175°; C8-C10-C11-C12 -175°; C10-C11-C12-C13 74° | 0.000 |
| 2 | C1-S2-C5-C6 63°; C8-C10-C11-C12 -174°; C10-C11-C12-C13 -102° | 0.034 |
| 3 | C1-S2-C5-C6 -66°; C8-C10-C11-C12 -173°; C10-C11-C12-C13 -103° | 0.037 |
| 4 | C1-S2-C5-C6 -65°; C8-C10-C11-C12 -80°; C10-C11-C12-C13 93° | 0.054 |
| 5 | C1-S2-C5-C6 174°; C8-C10-C11-C12 -77°; C10-C11-C12-C13 96° | 0.054 |

c1cc(CN[C@]23CCCN[C@@H]2CCN3)ccn1

| conformer | shape | energy above the lowest (eV) |
| --- | --- | --- |
| 1 | C2-C3-C4-N5 -149°; C3-C4-N5-C6 -164°; C4-N5-C6-C7 -55°; N5 on C6 axial; N14 on C6 equatorial; C12 on C11 equatorial | 0.000 |
| 2 | C2-C3-C4-N5 -57°; C3-C4-N5-C6 -72°; C4-N5-C6-C7 -47°; N5 on C6 axial; N14 on C6 equatorial; C12 on C11 equatorial; hydrogen bond N5-H···N10 2.23 Å | 0.010 |
| 3 | C2-C3-C4-N5 -147°; C3-C4-N5-C6 -169°; C4-N5-C6-C7 -50°; N5 on C6 axial; N14 on C6 equatorial; C12 on C11 equatorial | 0.028 |
| 4 | C2-C3-C4-N5 -38°; C3-C4-N5-C6 -96°; C4-N5-C6-C7 -65°; N5 on C6 axial; N14 on C6 equatorial; C12 on C11 equatorial | 0.067 |
| 5 | C2-C3-C4-N5 -125°; C3-C4-N5-C6 88°; C4-N5-C6-C7 -61°; N5 on C6 axial; N14 on C6 equatorial; C12 on C11 equatorial | 0.072 |

CSc1ccc2c(Cc3ccccc3)c[nH]c2c1

| conformer | shape | energy above the lowest (eV) |
| --- | --- | --- |
| 1 | C1-S2-C3-C4 179°; C6-C7-C8-C9 177°; C7-C8-C9-C10 -84° | 0.000 |
| 2 | C1-S2-C3-C4 -179°; C6-C7-C8-C9 -58°; C7-C8-C9-C10 132° | 0.002 |
| 3 | C1-S2-C3-C4 -68°; C6-C7-C8-C9 179°; C7-C8-C9-C10 -83° | 0.012 |
| 4 | C1-S2-C3-C4 -74°; C6-C7-C8-C9 -58°; C7-C8-C9-C10 138° | 0.015 |
| 5 | C1-S2-C3-C4 64°; C6-C7-C8-C9 -56°; C7-C8-C9-C10 -49° | 0.016 |

CC(=O)C/C=C(/c1ccncc1)C1CC1

| conformer | shape | energy above the lowest (eV) |
| --- | --- | --- |
| 1 | C1-C2-C4-C5 -177°; C2-C4-C5-C6 115°; C5-C6-C7-C8 -147°; C5-C6-C13-C14 -131° | 0.000 |
| 2 | C1-C2-C4-C5 171°; C2-C4-C5-C6 111°; C5-C6-C7-C8 33°; C5-C6-C13-C14 -130° | 0.001 |
| 3 | C1-C2-C4-C5 -78°; C2-C4-C5-C6 108°; C5-C6-C7-C8 -33°; C5-C6-C13-C14 134° | 0.017 |
| 4 | C1-C2-C4-C5 73°; C2-C4-C5-C6 -105°; C5-C6-C7-C8 33°; C5-C6-C13-C14 -65° | 0.019 |
| 5 | C1-C2-C4-C5 -58°; C2-C4-C5-C6 -110°; C5-C6-C7-C8 -33°; C5-C6-C13-C14 60° | 0.026 |

CC(=O)C/C=C(\c1ccncc1)C1CC1

| conformer | shape | energy above the lowest (eV) |
| --- | --- | --- |
| 1 | C1-C2-C4-C5 176°; C2-C4-C5-C6 -102°; C5-C6-C7-C8 -121°; C5-C6-C13-C14 -27° | 0.000 |
| 2 | C1-C2-C4-C5 -79°; C2-C4-C5-C6 -108°; C5-C6-C7-C8 -130°; C5-C6-C13-C14 -29° | 0.019 |
| 3 | C1-C2-C4-C5 68°; C2-C4-C5-C6 107°; C5-C6-C7-C8 -49°; C5-C6-C13-C14 107° | 0.023 |
| 4 | C1-C2-C4-C5 -85°; C2-C4-C5-C6 110°; C5-C6-C7-C8 -118°; C5-C6-C13-C14 -26° | 0.026 |
| 5 | C1-C2-C4-C5 73°; C2-C4-C5-C6 -122°; C5-C6-C7-C8 79°; C5-C6-C13-C14 -25° | 0.046 |